**Electron affinities of radicals, computed (gas phase, 298.15 K, ±0.02 eV)**

{"radical": "NC(=O)[C]1CCN(CO)C(=O)C1", "anion": "NC(=O)[C-]1CCN(CO)C(=O)C1", "electron_affinity_ev": 1.832}
{"radical": "NC(=O)C1[CH]C(=O)N(CO)CC1", "anion": "NC(=O)C1[CH-]C(=O)N(CO)CC1", "electron_affinity_ev": 2.242}
{"radical": "NC(=O)C1CCN(C[O])C(=O)C1", "anion": "NC(=O)C1CCN(C[O-])C(=O)C1", "electron_affinity_ev": 2.767}
{"radical": "O=C([N]Cc1ccccc1)NCBr", "anion": "O=C([N-]Cc1ccccc1)NCBr", "electron_affinity_ev": 3.194}
{"radical": "[NH]C(=O)C1CCN(CO)C(=O)C1", "anion": "[NH-]C(=O)C1CCN(CO)C(=O)C1", "electron_affinity_ev": 3.304}